## Heats of reaction, computed (gas phase, 298.15 K, from a machine-learned potential, ±2 kJ/mol)

reaction: type | reaction enthalpy (kJ/mol)
N#CCCC(=O)Cl + methane, C → acetyl chloride, CC(=O)Cl + CCC#N: exchange of groups with methane | 2.3
N#CCCC(=O)Cl + chlorine, ClCl → N#CCC(Cl)C(=O)Cl + hydrogen chloride, Cl: chlorination of a saturated carbon | -95.0
N#CCCC(=O)Cl + water, O → NC(=O)CCC(=O)Cl: addition of water to the C≡N bond | -82.9
N#CCCC(=O)Cl + chlorine, ClCl → N#CC(Cl)CC(=O)Cl + hydrogen chloride, Cl: chlorination of a saturated carbon | -91.8
N#CCCC(=O)Cl + methane, C → hydrogen cyanide, C#N + CCCC(=O)Cl: exchange of groups with methane | 31.4
N#CCCC(=O)Cl + water, O → N#CCCC(=O)O + hydrogen chloride, Cl: hydrolysis of the acyl chloride | -43.4
O=C(Cl)CB(O)O + methane, C → CB(O)O + acetyl chloride, CC(=O)Cl: exchange of groups with methane | 17.7
O=C(Cl)CB(O)O + water, O → O=C(O)CB(O)O + hydrogen chloride, Cl: hydrolysis of the acyl chloride | -45.7
O=C(Cl)CB(O)O + chlorine, ClCl → O=C(Cl)C(Cl)B(O)O + hydrogen chloride, Cl: chlorination of a saturated carbon | -89.4
O=C(Cl)CB(O)O + methane, C → CCB(O)O + O=CCl: exchange of groups with methane | 63.5
O=C(Cl)CBr + hydrogen chloride, Cl → O=C(Cl)CCl + hydrogen bromide, Br: exchange of bromine for chlorine | 6.2
O=C(Cl)CBr + water, O → O=C(O)CBr + hydrogen chloride, Cl: hydrolysis of the acyl chloride | -41.5
O=C(Cl)CBr + methane, C → bromomethane, CBr + acetyl chloride, CC(=O)Cl: exchange of groups with methane | -10.4
O=C(Cl)CBr + methane, C → bromoethane, CCBr + O=CCl: exchange of groups with methane | 18.4
O=C(Cl)CBr + ammonia, N → NCC(=O)Cl + hydrogen bromide, Br: exchange of bromine for amino | -6.2
O=C(Cl)CBr + chlorine, ClCl → O=C(Cl)C(Cl)Br + hydrogen chloride, Cl: chlorination of a saturated carbon | -94.7